Conformers, computed (gas phase, atoms numbered as in the SMILES, hydrogens last, from a machine-learned potential, ±0.4 kJ/mol)

C[C@@H]1CCC[C@H](CO)C1

| conformer | shape | ΔE (kJ/mol) |
| --- | --- | --- |
| 1 | C5-C6-C7-O8 63°; C6-C7-O8-H23 -67°; C1 on C2 equatorial; C7 on C6 equatorial | 0.00 |
| 2 | C5-C6-C7-O8 62°; C6-C7-O8-H23 -178°; C1 on C2 equatorial; C7 on C6 equatorial | 0.01 |
| 3 | C5-C6-C7-O8 174°; C6-C7-O8-H23 67°; C1 on C2 equatorial; C7 on C6 equatorial | 0.02 |
| 4 | C5-C6-C7-O8 175°; C6-C7-O8-H23 178°; C1 on C2 equatorial; C7 on C6 equatorial | 0.09 |
| 5 | C5-C6-C7-O8 65°; C6-C7-O8-H23 -178° | 24.88 |

C[C@@H]1CCC[C@@H](S(C)(=O)=O)C1

| conformer | shape | ΔE (kJ/mol) |
| --- | --- | --- |
| 1 | C5-C6-S7-C8 -62°; C1 on C2 axial; S7 on C6 equatorial | 0.00 |
| 2 | C5-C6-S7-C8 -175°; C1 on C2 axial; S7 on C6 equatorial | 0.04 |
| 3 | C5-C6-S7-C8 -68°; C1 on C2 equatorial; S7 on C6 axial | 0.27 |
| 4 | C5-C6-S7-C8 -170°; C1 on C2 equatorial; S7 on C6 axial | 0.76 |
| 5 | C5-C6-S7-C8 68°; C1 on C2 equatorial; S7 on C6 axial | 9.58 |

CC[C@@H]1CCC[C@@H](C(=O)O)C1

| conformer | shape | ΔE (kJ/mol) |
| --- | --- | --- |
| 1 | C1-C2-C3-C4 -174°; C6-C7-C8-O9 133°; C7-C8-O10-H25 -178°; C2 on C3 equatorial; C8 on C7 axial | 0.00 |
| 2 | C1-C2-C3-C4 63°; C6-C7-C8-O9 -4°; C7-C8-O10-H25 178°; C2 on C3 equatorial; C8 on C7 axial | 3.53 |
| 3 | C1-C2-C3-C4 -176°; C6-C7-C8-O9 16°; C7-C8-O10-H25 -178°; C2 on C3 axial; C8 on C7 equatorial | 3.75 |
| 4 | C1-C2-C3-C4 -63°; C6-C7-C8-O9 13°; C7-C8-O10-H25 -178°; C2 on C3 axial; C8 on C7 equatorial | 4.25 |
| 5 | C1-C2-C3-C4 -62°; C6-C7-C8-O9 105°; C7-C8-O10-H25 178°; C2 on C3 axial; C8 on C7 equatorial | 4.51 |

CC[C@@H]1CCC[C@H](C(=O)O)C1

| conformer | shape | ΔE (kJ/mol) |
| --- | --- | --- |
| 1 | C1-C2-C3-C4 -173°; C6-C7-C8-O9 -15°; C7-C8-O10-H25 178°; C2 on C3 equatorial; C8 on C7 equatorial | 0.00 |
| 2 | C1-C2-C3-C4 -174°; C6-C7-C8-O9 -108°; C7-C8-O10-H25 -178°; C2 on C3 equatorial; C8 on C7 equatorial | 0.07 |
| 3 | C1-C2-C3-C4 -63°; C6-C7-C8-O9 -108°; C7-C8-O10-H25 -178°; C2 on C3 equatorial; C8 on C7 equatorial | 0.18 |
| 4 | C1-C2-C3-C4 -63°; C6-C7-C8-O9 118°; C7-C8-O10-H25 180°; C2 on C3 equatorial; C8 on C7 equatorial | 2.60 |
| 5 | C1-C2-C3-C4 63°; C6-C7-C8-O9 -109°; C7-C8-O10-H25 -178°; C2 on C3 equatorial; C8 on C7 equatorial | 3.38 |

CC[C@@H]1CCC[C@H](C(=O)OC)C1

| conformer | shape | ΔE (kJ/mol) |
| --- | --- | --- |
| 1 | C1-C2-C3-C4 -174°; C6-C7-C8-O9 -21°; C7-C8-O10-C11 178°; C2 on C3 equatorial; C8 on C7 equatorial | 0.00 |
| 2 | C1-C2-C3-C4 -63°; C6-C7-C8-O9 -104°; C7-C8-O10-C11 -177°; C2 on C3 equatorial; C8 on C7 equatorial | 0.23 |
| 3 | C1-C2-C3-C4 -63°; C6-C7-C8-O9 119°; C7-C8-O10-C11 180°; C2 on C3 equatorial; C8 on C7 equatorial | 2.75 |
| 4 | C1-C2-C3-C4 -174°; C6-C7-C8-O9 111°; C7-C8-O10-C11 179°; C2 on C3 equatorial; C8 on C7 equatorial | 2.79 |
| 5 | C1-C2-C3-C4 63°; C6-C7-C8-O9 -100°; C7-C8-O10-C11 -177°; C2 on C3 equatorial; C8 on C7 equatorial | 3.38 |

CC[C@@H]1CCC[C@H](C(C)(C)C)C1

| conformer | shape | ΔE (kJ/mol) |
| --- | --- | --- |
| 1 | C1-C2-C3-C4 -63°; C6-C7-C8-C9 176°; C2 on C3 equatorial; C8 on C7 equatorial | 0.00 |
| 2 | C1-C2-C3-C4 -173°; C6-C7-C8-C9 58°; C2 on C3 equatorial; C8 on C7 equatorial | 0.07 |
| 3 | C1-C2-C3-C4 63°; C6-C7-C8-C9 176°; C2 on C3 equatorial; C8 on C7 equatorial | 3.45 |
| 4 | C1-C2-C3-C4 -178°; C6-C7-C8-C9 50° | 21.50 |
| 5 | C1-C2-C3-C4 -72°; C6-C7-C8-C9 50° | 22.04 |